Isomers (calculated, isolated molecules, 298.15 K)

**C8H14NO2P (±0.02 eV)**

isomer: relative enthalpy (eV)
- CC(=O)C[C@](O)(C#N)CP(C)C: 0.000
- CP(C)[C@](N)(O)Cc1ccco1: 0.362

**C9H11F3O2 (±0.01 eV)**

- O=C(/C=C/C1CCC1)COC(F)(F)F: 0.000
- O=C(/C=C\C1CCC1)COC(F)(F)F: 0.085

**C16H25N3 (±0.013 eV)**

- CN(c1ccccc1)[C@H]1CNCC[C@H]2CCNC[C@@H]21: 0.000
- CN(c1ccccc1)[C@H]1CNCC[C@@H]2CCNC[C@H]21: 0.104
- CN(c1ccccc1)[C@H]1CNCC[C@H]2CCNC[C@H]21: 0.176
- CN(c1ccccc1)[C@H]1CNCC[C@@H]2CCNC[C@@H]21: 0.274

**C13H16O (±0.01 eV)**

- O=C[C@H]1CCC[C@@H]1Cc1ccccc1: 0.000
- O=C[C@H]1CCC[C@H]1Cc1ccccc1: 0.072

**C12H9F3N4O (±0.013 eV)**

- O=C(N[C@H]1C[N@]1C(F)(F)F)c1ccc2cnccc2n1: 0.000
- O=C(N[C@H]1C[N@@]1C(F)(F)F)c1ccc2cnccc2n1: 0.102

**C10H20BNO2 (±0.03 eV)**

- OB(O)[C@H]1CC[C@@H]2CCCN[C@H]2CC1: 0.000
- OB(O)[C@]12CCCCCC[C@@H]1CNC2: 0.364

**C4H7NO2 (±0.007 eV)**

- CO/C=C/C(N)=O: 0.000
- CO/C=C\C(N)=O: 0.074

**C12H20N8O2 (±0.014 eV)**

- CCO[C@H]1CC[C@@H](C#N)[C@@]1(CN)NC(=O)Nc1n[nH]nc1N: 0.000
- CCO[C@H]1CC[C@@H](C#N)[C@]1(CN)NC(=O)Nc1n[nH]nc1N: 0.013
- CCO[C@H]1CC[C@H](C#N)[C@@]1(CN)NC(=O)Nc1n[nH]nc1N: 0.081
- CCO[C@H]1CC[C@H](C#N)[C@]1(CN)NC(=O)Nc1n[nH]nc1N: 0.123